Enthalpies of isomers (calculated, gas phase, 298.15 K)

C10H15NO4 (±0.2 kcal/mol)

isomer: ΔH relative to the lowest isomer listed (kcal/mol)
CC(C)(C)[C@@H]1C(=O)NC(=O)[C@H]1CC(=O)O: 0.0
CC(C)(C)[C@@H]1C(=O)NC(=O)[C@@H]1CC(=O)O: 5.6

C7H6BrNO (±0.5 kcal/mol)

NC(=O)c1ccc(Br)cc1: 0.0
NC(=O)c1cccc(Br)c1: 0.2
Brc1cccnc1[C@@H]1CO1: 48.7

C8H8ClFS (±0.5 kcal/mol)

Fc1ccc(C[C@@H](S)Cl)cc1: 0.0
FCSCc1ccc(Cl)cc1: 2.9

C7H13NO2S (±0.2 kcal/mol)

CS[C@@H]1CCC[C@@H](C(N)=O)O1: 0.0
CS[C@@H]1CCC[C@H](C(N)=O)O1: 0.5

C7H8N2O2 (±0.5 kcal/mol)

O=C(O)CNc1ccncc1: 0.0
N[C@@H](C(=O)O)c1ccncc1: 1.4
N#CCC[C@@H](C#N)CC(=O)O: 4.4
COC(=O)C[C@@H](C#N)CC#N: 15.8
C=CNC(=O)Nc1ccco1: 21.7
NC(=O)NOc1ccccc1: 29.5
CC(=O)Nn1ccc(=O)cc1: 29.8
CC#C[C@@H](NCC#N)C(=O)O: 49.6
O=N[C@@H](O)Cc1ccncc1: 62.7
Nc1ccc(C[N+](=O)[O-])cc1: 64.2
Nc1ccc(CON=O)cc1: 66.4
C#CC[C@@H](CCC#N)[N+](=O)[O-]: 112.4

C12H16N2 (±0.2 kcal/mol)

C=C[C@@H](N)N/C=C\Cc1ccccc1: 0.0
C=C[C@@H](N)N/C=C/Cc1ccccc1: 1.4